Conformers (computed, isolated molecules, atoms numbered as in the SMILES, hydrogens last, ±0.1 kcal/mol)

**C=C(C)[C@@H](Cc1ccc(C)cc1)OC(C)=O**

{"conformer": "1", "shape": "C1-C2-C4-C5 109°; C2-C4-C5-C6 -69°; C4-C5-C6-C7 -79°; C2-C4-O13-C14 154°; C4-O13-C14-C15 -179°", "energy_above_the_lowest_kcal_per_mol": 0.00}
{"conformer": "2", "shape": "C1-C2-C4-C5 113°; C2-C4-C5-C6 -67°; C4-C5-C6-C7 100°; C2-C4-O13-C14 154°; C4-O13-C14-C15 -178°", "energy_above_the_lowest_kcal_per_mol": 0.00}
{"conformer": "3", "shape": "C1-C2-C4-C5 125°; C2-C4-C5-C6 -174°; C4-C5-C6-C7 85°; C2-C4-O13-C14 94°; C4-O13-C14-C15 179°", "energy_above_the_lowest_kcal_per_mol": 0.38}
{"conformer": "4", "shape": "C1-C2-C4-C5 3°; C2-C4-C5-C6 178°; C4-C5-C6-C7 -99°; C2-C4-O13-C14 120°; C4-O13-C14-C15 172°", "energy_above_the_lowest_kcal_per_mol": 0.60}
{"conformer": "5", "shape": "C1-C2-C4-C5 -109°; C2-C4-C5-C6 64°; C4-C5-C6-C7 -87°; C2-C4-O13-C14 157°; C4-O13-C14-C15 178°", "energy_above_the_lowest_kcal_per_mol": 0.84}

**C=CC/C=C/[C@@H](O)C(=O)OC**

{"conformer": "1", "shape": "C1-C2-C3-C4 116°; C2-C3-C4-C5 -9°; C4-C5-C6-O7 -4°; C5-C6-O7-H20 115°; C5-C6-C8-O9 -117°; hydrogen bond O7-H···O9 2.05 Å", "energy_above_the_lowest_kcal_per_mol": 0.00}
{"conformer": "2", "shape": "C1-C2-C3-C4 117°; C2-C3-C4-C5 118°; C4-C5-C6-O7 -4°; C5-C6-O7-H20 111°; C5-C6-C8-O9 -114°; hydrogen bond O7-H···O9 2.06 Å", "energy_above_the_lowest_kcal_per_mol": 0.06}
{"conformer": "3", "shape": "C1-C2-C3-C4 -117°; C2-C3-C4-C5 -117°; C4-C5-C6-O7 123°; C5-C6-O7-H20 116°; C5-C6-C8-O9 -114°; hydrogen bond O7-H···O9 2.04 Å", "energy_above_the_lowest_kcal_per_mol": 0.69}
{"conformer": "4", "shape": "C1-C2-C3-C4 118°; C2-C3-C4-C5 117°; C4-C5-C6-O7 123°; C5-C6-O7-H20 116°; C5-C6-C8-O9 -114°; hydrogen bond O7-H···O9 2.04 Å", "energy_above_the_lowest_kcal_per_mol": 0.70}
{"conformer": "5", "shape": "C1-C2-C3-C4 118°; C2-C3-C4-C5 -11°; C4-C5-C6-O7 123°; C5-C6-O7-H20 117°; C5-C6-C8-O9 -114°; hydrogen bond O7-H···O9 2.04 Å", "energy_above_the_lowest_kcal_per_mol": 0.92}

**C=CC/C=C\[C@@H](O)C(=O)OC**

{"conformer": "1", "shape": "C1-C2-C3-C4 117°; C2-C3-C4-C5 109°; C4-C5-C6-O7 142°; C5-C6-O7-H20 112°; C5-C6-C8-O9 -110°; hydrogen bond O7-H···O9 2.06 Å", "energy_above_the_lowest_kcal_per_mol": 0.00}
{"conformer": "2", "shape": "C1-C2-C3-C4 13°; C2-C3-C4-C5 -107°; C4-C5-C6-O7 141°; C5-C6-O7-H20 111°; C5-C6-C8-O9 -109°; hydrogen bond O7-H···O9 2.06 Å", "energy_above_the_lowest_kcal_per_mol": 0.36}
{"conformer": "3", "shape": "C1-C2-C3-C4 -14°; C2-C3-C4-C5 102°; C4-C5-C6-O7 118°; C5-C6-O7-H20 120°; C5-C6-C8-O9 -118°; hydrogen bond O7-H···O9 2.04 Å", "energy_above_the_lowest_kcal_per_mol": 0.46}
{"conformer": "4", "shape": "C1-C2-C3-C4 123°; C2-C3-C4-C5 -132°; C4-C5-C6-O7 147°; C5-C6-O7-H20 110°; C5-C6-C8-O9 -109°; hydrogen bond O7-H···O9 2.06 Å", "energy_above_the_lowest_kcal_per_mol": 0.71}
{"conformer": "5", "shape": "C1-C2-C3-C4 11°; C2-C3-C4-C5 -106°; C4-C5-C6-O7 -62°; C5-C6-O7-H20 135°; C5-C6-C8-O9 -126°; hydrogen bond O7-H···O9 2.05 Å", "energy_above_the_lowest_kcal_per_mol": 1.10}

**O/N=C/[C@@H]1CCN(Cc2ccc(OC(F)(F)F)nc2)CO1**

{"conformer": "1", "shape": "H22-O1-N2-C3 179°; N2-C3-C4-C5 -112°; C6-N7-C8-C9 68°; N7-C8-C9-C10 51°; C11-C12-O13-C14 -178°; C3 on C4 equatorial; C8 on N7 axial", "energy_above_the_lowest_kcal_per_mol": 0.00}
{"conformer": "2", "shape": "H22-O1-N2-C3 -179°; N2-C3-C4-C5 -11°; C6-N7-C8-C9 68°; N7-C8-C9-C10 53°; C11-C12-O13-C14 -177°; C3 on C4 equatorial; C8 on N7 axial", "energy_above_the_lowest_kcal_per_mol": 0.05}
{"conformer": "3", "shape": "H22-O1-N2-C3 -179°; N2-C3-C4-C5 -10°; C6-N7-C8-C9 170°; N7-C8-C9-C10 117°; C11-C12-O13-C14 176°; C3 on C4 equatorial; C8 on N7 axial", "energy_above_the_lowest_kcal_per_mol": 0.65}
{"conformer": "4", "shape": "H22-O1-N2-C3 180°; N2-C3-C4-C5 -11°; C6-N7-C8-C9 -66°; N7-C8-C9-C10 -50°; C11-C12-O13-C14 -178°; C3 on C4 axial; C8 on N7 axial", "energy_above_the_lowest_kcal_per_mol": 0.89}
{"conformer": "5", "shape": "H22-O1-N2-C3 -179°; N2-C3-C4-C5 -10°; C6-N7-C8-C9 66°; N7-C8-C9-C10 -130°; C11-C12-O13-C14 93°; C3 on C4 equatorial; C8 on N7 axial", "energy_above_the_lowest_kcal_per_mol": 2.44}

**O/N=C\[C@@H]1CCN(Cc2ccc(OC(F)(F)F)nc2)CO1**

{"conformer": "1", "shape": "H22-O1-N2-C3 -177°; N2-C3-C4-C5 -77°; C6-N7-C8-C9 -170°; N7-C8-C9-C10 49°; C11-C12-O13-C14 -177°; C3 on C4 equatorial; C8 on N7 equatorial", "energy_above_the_lowest_kcal_per_mol": 0.00}
{"conformer": "2", "shape": "H22-O1-N2-C3 -177°; N2-C3-C4-C5 -78°; C6-N7-C8-C9 -169°; N7-C8-C9-C10 44°; C11-C12-O13-C14 178°; C3 on C4 equatorial; C8 on N7 equatorial", "energy_above_the_lowest_kcal_per_mol": 0.02}
{"conformer": "3", "shape": "H22-O1-N2-C3 -178°; N2-C3-C4-C5 -78°; C6-N7-C8-C9 -169°; N7-C8-C9-C10 -136°; C11-C12-O13-C14 179°; C3 on C4 equatorial; C8 on N7 equatorial", "energy_above_the_lowest_kcal_per_mol": 0.82}
{"conformer": "4", "shape": "H22-O1-N2-C3 -178°; N2-C3-C4-C5 -77°; C6-N7-C8-C9 -167°; N7-C8-C9-C10 -145°; C11-C12-O13-C14 176°; C3 on C4 equatorial; C8 on N7 equatorial", "energy_above_the_lowest_kcal_per_mol": 0.84}
{"conformer": "5", "shape": "H22-O1-N2-C3 -177°; N2-C3-C4-C5 -77°; C6-N7-C8-C9 -169°; N7-C8-C9-C10 45°; C11-C12-O13-C14 3°; C3 on C4 equatorial; C8 on N7 equatorial", "energy_above_the_lowest_kcal_per_mol": 1.68}